**Bond dissociation enthalpies (computed, isolated molecules, 298.15 K, ±0.5 kcal/mol)**

CC(=O)OC1CC(Br)C(=O)O1

| bond | radicals formed | bond dissociation enthalpy (kcal/mol) |
| --- | --- | --- |
| C-H | CC(=O)O[C]1CC(Br)C(=O)O1 + hydrogen atom, [H] | 100.7 |
| C-H | [CH2]C(=O)OC1CC(Br)C(=O)O1 + hydrogen atom, [H] | 98.7 |
| C-H | CC(=O)OC1[CH]C(Br)C(=O)O1 + hydrogen atom, [H] | 98.4 |
| C-O | acetyl radical, C[C]=O + [O]C1CC(Br)C(=O)O1 | 97.1 |
| C-C | methyl radical, [CH3] + O=[C]OC1CC(Br)C(=O)O1 | 95.1 |
| C-H | CC(=O)OC1C[C](Br)C(=O)O1 + hydrogen atom, [H] | 91.5 |
| C-O | CC([O])=O + O=C1O[CH]CC1Br | 90.9 |
| C-Br | CC(=O)OC1C[CH]C(=O)O1 + bromine atom, [Br] | 61.5 |

ON=CCB(O)O

| bond | radicals formed | bond dissociation enthalpy (kcal/mol) |
| --- | --- | --- |
| B-O | O[B]CC=NO + hydroxyl radical, [OH] | 150.6 |
| O-H | [O]B(O)CC=NO + hydrogen atom, [H] | 115.3 |
| C-H | ON=[C]CB(O)O + hydrogen atom, [H] | 103.7 |
| C-C | [CH]=NO + [CH2]B(O)O | 96.8 |
| C-B | [CH2]C=NO + O[B]O | 93.3 |
| O-H | [O]N=CCB(O)O + hydrogen atom, [H] | 85.9 |
| C-H | ON=C[CH]B(O)O + hydrogen atom, [H] | 83.9 |
| N-O | hydroxyl radical, [OH] + [N]=CCB(O)O | 62.7 |